**Bond dissociation enthalpies (calculated, gas phase, 298.15 K, ±1.8 kJ/mol)**

CC#CCC(N)=C=O:

bond: radicals formed, bond dissociation enthalpy (kJ/mol)
C-C: methyl radical ([CH3]) + [C]#CCC(N)=C=O, 524
C-C: [C]#CC + [CH2]C(N)=C=O, 420
C-H: [CH2]C#CCC(N)=C=O + hydrogen atom ([H]), 380
C-N: CC#CC[C]=C=O + amino radical ([NH2]), 353
N-H: CC#CCC([NH])=C=O + hydrogen atom ([H]), 331
C-H: CC#C[CH]C(N)=C=O + hydrogen atom ([H]), 303
C-C: [CH2]C#CC + N[C]=C=O, 261

CC#CCC=C=O:

C-C: methyl radical ([CH3]) + [C]#CCC=C=O, 525
C-C: [C]#CC + [CH2]C=C=O, 465
C-H: CC#CC[C]=C=O + hydrogen atom ([H]), 428
C-H: [CH2]C#CCC=C=O + hydrogen atom ([H]), 381
C-H: CC#C[CH]C=C=O + hydrogen atom ([H]), 333
C-C: [CH2]C#CC + [CH]=C=O, 330

CC(=C=O)C#N:

C-C: C[C]=C=O + [C]#N, 500
C-H: [CH2]C(=C=O)C#N + hydrogen atom ([H]), 391
C-C: methyl radical ([CH3]) + N#C[C]=C=O, 374

CC(=C=O)C(=O)O:

O-H: CC(=C=O)C([O])=O + hydrogen atom ([H]), 465
C-O: CC([C]=O)=C=O + hydroxyl radical ([OH]), 452
C-C: methyl radical ([CH3]) + O=C=[C]C(=O)O, 412
C-C: C[C]=C=O + O=[C]O, 409
C-H: [CH2]C(=C=O)C(=O)O + hydrogen atom ([H]), 391

CC(=C=O)C(C)C:

C-H: [CH2]C(C)C(C)=C=O + hydrogen atom ([H]), 427
C-H: [CH2]C(=C=O)C(C)C + hydrogen atom ([H]), 376
C-C: methyl radical ([CH3]) + CC(C)[C]=C=O, 375
C-H: C[C](C)C(C)=C=O + hydrogen atom ([H]), 367
C-C: C[C]=C=O + isopropyl radical (C[CH]C), 366
C-C: C[CH]C(C)=C=O + methyl radical ([CH3]), 325

CC(=C=O)C(F)F:

C-F: CC(=C=O)[CH]F + fluorine atom ([F]), 474
C-H: CC(=C=O)[C](F)F + hydrogen atom ([H]), 407
C-C: methyl radical ([CH3]) + O=C=[C]C(F)F, 403
C-C: C[C]=C=O + F[CH]F, 393
C-H: [CH2]C(=C=O)C(F)F + hydrogen atom ([H]), 388

CC(=C=O)C(N)=O:

N-H: CC(=C=O)C([NH])=O + hydrogen atom ([H]), 451
C-N: CC([C]=O)=C=O + amino radical ([NH2]), 400
C-C: methyl radical ([CH3]) + NC(=O)[C]=C=O, 396
C-H: [CH2]C(=C=O)C(N)=O + hydrogen atom ([H]), 387
C-C: C[C]=C=O + N[C]=O, 378

CC(=C=O)C1CC1:

C-H: CC(=C=O)C1[CH]C1 + hydrogen atom ([H]), 455
C-C: C[C]=C=O + [CH]1CC1, 413
C-H: CC(=C=O)[C]1CC1 + hydrogen atom ([H]), 412
C-H: [CH2]C(=C=O)C1CC1 + hydrogen atom ([H]), 378
C-C: methyl radical ([CH3]) + O=C=[C]C1CC1, 359